(BaO)8 clusters (from a machine-learned potential, ±0.5 kcal/mol), computed:

| isomer | shape | neighbours per atom | relative energy (kcal/mol) |
| --- | --- | --- | --- |
| A | long | 3.5 | 0 |
| B | compact | 3.2 | 9 |
| C | compact | 3.5 | 12 |
| D | compact | 3.0 | 17 |
| E | compact | 3.2 | 21 |
| F | long | 3.2 | 22 |
| G | compact | 3.4 | 22 |

Isomer A (Å):
atom,x,y,z
O,-1.365,-1.095,2.873
O,1.411,1.099,-1.971
O,-1.206,-0.803,-2.213
O,-0.975,1.276,0.640
O,-0.697,1.545,-4.444
Ba,1.243,-1.425,-2.073
Ba,-1.196,1.260,3.127
O,1.113,-0.935,-4.528
Ba,-1.248,-0.749,-4.708
Ba,1.670,1.372,-4.440
Ba,1.550,1.104,0.669
Ba,-1.043,1.710,-1.965
Ba,0.934,-1.661,3.028
O,1.112,0.706,3.104
Ba,-1.582,-1.166,0.376
O,0.936,-1.346,0.550

Neighbours:
Ba: 4 with 4 O, 4 with 3 O
O: 4 with 3 Ba, 4 with 4 Ba

Isomer B (Å):
Ba (4.18, -0.41, -2.08); Ba (1.60, 0.47, -4.44); Ba (1.43, 1.91, -1.05); O (-0.03, 0.44, -2.55); O (0.93, 1.98, 1.42); O (2.42, -0.41, -0.30); Ba (0.82, -1.88, -1.64); O (-2.64, 0.55, 0.54); O (2.53, -1.45, -3.45); O (3.09, 1.51, -2.91); Ba (-2.37, 0.08, -1.81); Ba (1.88, -0.08, 2.09); O (-0.44, -0.59, 2.54); Ba (-2.21, -1.72, 1.34); Ba (-1.30, 1.68, 2.21); O (-1.60, -1.99, -0.95)

Neighbours:
Ba: 6 with 3 O, 2 with 4 O
O: 6 with 3 Ba, 2 with 4 Ba

Isomer C (Å):
O 1.809 -1.764 -2.528
O 0.855 2.590 1.875
O -1.043 -0.201 -2.009
O 1.992 1.207 -2.021
Ba 0.771 0.041 -3.684
Ba 3.106 -0.565 -0.989
O 1.142 -0.664 0.759
Ba 1.990 0.767 2.789
O -0.079 0.518 3.863
O -1.998 0.956 1.221
Ba -0.121 -2.348 -1.018
O -2.216 -2.102 0.287
Ba -1.121 -1.159 2.299
Ba 0.137 1.638 -0.357
Ba -1.203 2.450 3.041
Ba -3.124 -0.200 -0.666

Neighbours:
Ba: 5 with 3 O, 2 with 4 O, 1 with 5 O
O: 5 with 3 Ba, 2 with 4 Ba, 1 with 5 Ba


(CdSe)8 clusters (machine-learned potential, ±0.5 kcal/mol):

isomer  shape    neighbours per atom  relative energy (kcal/mol)
A       compact  3.0                  0
B       compact  2.9                  13
C       compact  2.9                  13
D       compact  2.9                  14
E       compact  3.0                  19
F       compact  3.0                  20

Isomer A (Å):
atom,x,y,z
Cd,-1.446,0.900,1.223
Cd,-0.440,1.040,-1.719
Se,-2.901,1.088,-1.057
Se,0.724,-0.162,0.415
Cd,-2.630,3.507,-0.160
Se,1.557,7.052,-1.281
Se,1.471,2.625,-2.382
Cd,0.360,4.873,-2.024
Cd,2.044,6.027,0.999
Se,-2.297,3.008,2.422
Cd,-0.162,4.365,2.576
Se,2.376,3.741,2.128
Cd,-0.784,6.958,0.087
Se,-2.162,5.558,-1.570
Cd,1.817,2.182,0.212
Se,-0.008,6.954,2.513

Neighbours:
Cd: 8 with 3 Se
Se: 8 with 3 Cd

Isomer B (Å):
Cd (3.13, 0.20, 2.62); Cd (0.21, 0.48, 1.64); Se (2.32, 0.20, 0.13); Se (0.96, -0.42, 4.00); Cd (0.83, 2.12, 4.27); Se (1.15, 7.25, 2.45); Se (-0.01, 3.10, 1.95); Cd (1.21, 5.61, 4.24); Cd (3.94, 3.59, 4.77); Se (5.08, 1.51, 3.61); Cd (5.27, 3.49, 1.94); Se (4.01, 4.42, -0.10); Cd (3.27, 6.05, 1.83); Se (1.66, 3.85, 5.98); Cd (2.17, 2.79, 0.51); Se (5.18, 5.52, 3.62)

Neighbours:
Cd: 7 with 3 Se, 1 with 2 Se
Se: 7 with 3 Cd, 1 with 2 Cd

Isomer C (Å):
Cd 3.043 0.222 2.782
Cd 0.248 0.638 1.506
Se 2.468 0.109 0.225
Se 0.723 -0.084 3.986
Cd 0.719 2.508 4.030
Se 1.576 7.442 2.353
Se 0.137 3.273 1.589
Cd 1.845 5.907 4.241
Cd 3.905 3.380 4.952
Se 5.084 1.369 3.798
Cd 5.315 3.382 2.168
Se 4.401 4.243 -0.086
Cd 3.443 5.992 1.564
Se 1.596 4.015 5.917
Cd 2.416 2.712 0.408
Se 5.012 5.423 3.788

Neighbours:
Cd: 7 with 3 Se, 1 with 2 Se
Se: 7 with 3 Cd, 1 with 2 Cd


(SrO)5 clusters (machine-learned potential, ±0.5 kcal/mol):

| isomer | shape | neighbours per atom | relative energy (kcal/mol) |
| --- | --- | --- | --- |
| A | compact | 3.4 | 0 |
| B | compact | 3.0 | 1 |
| C | compact | 3.0 | 3 |
| D | compact | 3.2 | 10 |
| E | compact | 3.2 | 23 |
| F | flat | 2.6 | 43 |
| G | compact | 2.8 | 54 |

Isomer A (Å):
O -0.545 0.067 -1.655
Sr 0.585 1.899 -0.438
O 2.272 0.109 -0.181
O -1.697 2.112 0.489
Sr -2.203 0.075 -0.197
Sr 2.021 0.138 2.012
Sr -0.956 1.641 2.515
O -0.326 -0.513 1.372
O 1.120 2.152 1.965
Sr 0.773 -1.425 -0.701

Neighbours:
O: 4 with 3 Sr, 1 with 5 Sr
Sr: 4 with 3 O, 1 with 5 O

Isomer B (Å):
Sr (1.23, -1.32, 0.10); Sr (1.34, 2.03, 0.61); O (-0.81, 2.25, 1.19); O (-0.95, -1.99, -0.10); Sr (-2.26, -2.48, 1.53); Sr (-1.53, 0.47, -0.22); O (0.72, 0.58, -0.98); Sr (-0.79, 0.88, 2.97); O (-2.42, -0.39, 1.99); O (1.17, 0.10, 1.96)

Neighbours:
O: 5 with 3 Sr
Sr: 3 with 3 O, 1 with 2 O, 1 with 4 O

Isomer C (Å):
O -0.917 1.655 -1.868
Sr -0.241 -0.156 -3.023
Sr -1.233 -2.881 -1.320
O 0.523 -1.199 -1.024
Sr 0.459 2.049 -0.252
Sr -2.407 0.151 -0.537
Sr 0.008 -1.175 1.302
O -2.124 -1.235 -2.513
O -0.748 0.942 1.155
O -1.943 -1.966 0.572

Neighbours:
O: 5 with 3 Sr
Sr: 3 with 3 O, 1 with 2 O, 1 with 4 O